# Calculated isomers (gas phase, 298.15 K, ±0.9 kJ/mol)

## C9H11ClO

{"isomer": "C=C(CCl)CO/C=C/C#CC", "delta_h_relative_to_the_lowest_isomer_listed_kj_per_mol": 0.0}
{"isomer": "C=C(CCl)CO/C=C\\C#CC", "delta_h_relative_to_the_lowest_isomer_listed_kj_per_mol": 1.8}

## C7H11NO4

{"isomer": "CO/C=N/OC(=O)CCC(C)=O", "delta_h_relative_to_the_lowest_isomer_listed_kj_per_mol": 0.0}
{"isomer": "CO/C=N\\OC(=O)CCC(C)=O", "delta_h_relative_to_the_lowest_isomer_listed_kj_per_mol": 14.8}